**Conformers, computed (isolated molecules, atoms numbered as in the SMILES, hydrogens last, machine-learned potential, ±0.1 kcal/mol)**

NC(=O)[C@@H](O)C(=O)OCC(F)(F)F:

{"conformer": "1", "shape": "H14-N1-C2-O3 -7°; N1-C2-C4-O5 -180°; C2-C4-O5-H17 0°; C2-C4-C6-O7 64°; C4-C6-O8-C9 180°; hydrogen bond N1-H···O7 2.17 Å; hydrogen bond O5-H···O3 1.95 Å", "delta_e_kcal_per_mol": 0.00}
{"conformer": "2", "shape": "H14-N1-C2-O3 -176°; N1-C2-C4-O5 1°; C2-C4-O5-H17 107°; C2-C4-C6-O7 -104°; C4-C6-O8-C9 -176°; hydrogen bond O5-H···O7 2.06 Å", "delta_e_kcal_per_mol": 0.53}
{"conformer": "3", "shape": "H14-N1-C2-O3 -1°; N1-C2-C4-O5 8°; C2-C4-O5-H17 102°; C2-C4-C6-O7 -101°; C4-C6-O8-C9 -175°; hydrogen bond O5-H···O7 2.09 Å", "delta_e_kcal_per_mol": 0.80}
{"conformer": "4", "shape": "H14-N1-C2-O3 -7°; N1-C2-C4-O5 -15°; C2-C4-O5-H17 119°; C2-C4-C6-O7 -116°; C4-C6-O8-C9 -175°; hydrogen bond O5-H···O7 2.01 Å", "delta_e_kcal_per_mol": 0.83}

NC(=O)[C@@H](O)C(=O)OCCl:

{"conformer": "1", "shape": "H11-N1-C2-O3 -7°; N1-C2-C4-O5 -179°; C2-C4-O5-H14 0°; C2-C4-C6-O7 70°; C4-C6-O8-C9 177°; hydrogen bond N1-H···O7 2.19 Å; hydrogen bond O5-H···O3 1.95 Å", "delta_e_kcal_per_mol": 0.00}
{"conformer": "2", "shape": "H11-N1-C2-O3 -5°; N1-C2-C4-O5 -5°; C2-C4-O5-H14 113°; C2-C4-C6-O7 -109°; C4-C6-O8-C9 -179°; hydrogen bond O5-H···O7 2.03 Å", "delta_e_kcal_per_mol": 0.83}
{"conformer": "3", "shape": "H11-N1-C2-O3 -169°; N1-C2-C4-O5 -16°; C2-C4-O5-H14 120°; C2-C4-C6-O7 -116°; C4-C6-O8-C9 -176°; hydrogen bond O5-H···O7 2.01 Å", "delta_e_kcal_per_mol": 1.13}
{"conformer": "4", "shape": "H11-N1-C2-O3 -7°; N1-C2-C4-O5 180°; C2-C4-O5-H14 2°; C2-C4-C6-O7 67°; C4-C6-O8-C9 180°; hydrogen bond N1-H···O7 2.19 Å; hydrogen bond O5-H···O3 1.95 Å", "delta_e_kcal_per_mol": 2.08}
{"conformer": "5", "shape": "H11-N1-C2-O3 -179°; N1-C2-C4-O5 6°; C2-C4-O5-H14 102°; C2-C4-C6-O7 -101°; C4-C6-O8-C9 -176°; hydrogen bond O5-H···O7 2.08 Å", "delta_e_kcal_per_mol": 2.85}

NC(=O)[C@@H](O)C(=O)OCc1ccccc1:

{"conformer": "1", "shape": "H16-N1-C2-O3 -4°; N1-C2-C4-O5 -6°; C2-C4-O5-H19 112°; C2-C4-C6-O7 -108°; C4-C6-O8-C9 -171°; hydrogen bond O5-H···O7 2.01 Å", "delta_e_kcal_per_mol": 0.00}
{"conformer": "2", "shape": "H16-N1-C2-O3 -5°; N1-C2-C4-O5 -6°; C2-C4-O5-H19 112°; C2-C4-C6-O7 -108°; C4-C6-O8-C9 -172°; hydrogen bond O5-H···O7 2.01 Å", "delta_e_kcal_per_mol": 0.01}
{"conformer": "3", "shape": "H16-N1-C2-O3 -168°; N1-C2-C4-O5 -179°; C2-C4-O5-H19 1°; C2-C4-C6-O7 70°; C4-C6-O8-C9 174°; hydrogen bond N1-H···O7 2.17 Å; hydrogen bond O5-H···O3 1.95 Å", "delta_e_kcal_per_mol": 0.14}
{"conformer": "4", "shape": "H16-N1-C2-O3 -3°; N1-C2-C4-O5 -1°; C2-C4-O5-H19 111°; C2-C4-C6-O7 -108°; C4-C6-O8-C9 -172°; hydrogen bond O5-H···O7 2.02 Å", "delta_e_kcal_per_mol": 0.49}
{"conformer": "5", "shape": "H16-N1-C2-O3 -8°; N1-C2-C4-O5 -180°; C2-C4-O5-H19 4°; C2-C4-C6-O7 -91°; C4-C6-O8-C9 -169°; hydrogen bond O5-H···O3 1.96 Å", "delta_e_kcal_per_mol": 0.82}

NC(=O)COC(=O)[C@@H](O)c1ccccc1:

{"conformer": "1", "shape": "H16-N1-C2-O3 1°; N1-C2-C4-O5 -3°; C2-C4-O5-C6 -95°; C4-O5-C6-O7 -9°; O5-C6-C8-O9 173°; hydrogen bond O9-H···O7 2.05 Å", "delta_e_kcal_per_mol": 0.00}
{"conformer": "2", "shape": "H16-N1-C2-O3 168°; N1-C2-C4-O5 -58°; C2-C4-O5-C6 89°; C4-O5-C6-O7 -7°; O5-C6-C8-O9 167°; hydrogen bond N1-H···O7 2.09 Å; hydrogen bond O9-H···O7 2.06 Å", "delta_e_kcal_per_mol": 2.58}